# Vibrations, calculated (isolated molecules, harmonic)

## OCCN1CCC[C@@H]2[C@H](NO)CCCC[C@H]21, C12H24N2O2

Frequencies (harmonic, cm-1): 50, 59, 94, 107, 124, 152, 173, 181, 223, 258, 278, 285, 308, 321, 342, 364, 369, 416, 449, 468, 481, 505, 542, 544, 567, 596, 658, 780, 785, 822, 836, 856, 896, 901, 903, 909, 943, 948, 977, 996, 1003, 1035, 1052, 1066, 1077, 1086, 1101, 1104, 1124, 1125, 1132, 1149, 1187, 1194, 1210, 1228, 1235, 1245, 1259, 1271, 1296, 1300, 1315, 1325, 1336, 1346, 1347, 1362, 1369, 1372, 1379, 1384, 1388, 1391, 1398, 1402, 1413, 1419, 1432, 1446, 1484, 1486, 1489, 1491, 1496, 1504, 1506, 1515, 1521, 1526, 2911, 2966, 2992, 3003, 3008, 3014, 3022, 3035, 3037, 3037, 3043, 3051, 3067, 3074, 3082, 3083, 3090, 3092, 3097, 3101, 3101, 3455, 3732, 3841
Zero-point energy: 961.3 kJ/mol
Entropy at 298.15 K (vibrations below 60 cm^-1 counted as 60): 517.5 J/(mol K)
Rotational constants (GHz): 0.856, 0.334, 0.272

## CC(=O)NC[C@H](O)CCC(N)=O, C7H14N2O3

Frequencies (harmonic, cm-1): 29, 50, 60, 70, 112, 115, 145, 219, 226, 252, 324, 352, 435, 438, 459, 473, 494, 534, 557, 633, 636, 663, 693, 758, 792, 837, 869, 954, 991, 993, 1023, 1063, 1082, 1099, 1128, 1132, 1166, 1211, 1240, 1290, 1323, 1327, 1334, 1374, 1383, 1404, 1410, 1414, 1471, 1478, 1480, 1490, 1497, 1502, 1569, 1640, 1722, 1763, 2988, 3033, 3051, 3060, 3078, 3089, 3116, 3140, 3140, 3162, 3551, 3576, 3664, 3699
Zero-point energy: 583.3 kJ/mol
Entropy at 298.15 K (vibrations below 60 cm^-1 counted as 60): 484.3 J/(mol K)
Rotational constants (GHz): 1.961, 0.411, 0.396

## Nc1ccc(CC(=O)OC(=O)C[N+](=O)[O-])cc1, C10H10N2O5

Frequencies (harmonic, cm-1): 17, 39, 45, 58, 62, 84, 97, 135, 180, 218, 266, 299, 313, 348, 390, 400, 418, 464, 480, 518, 550, 557, 600, 603, 651, 664, 695, 728, 779, 812, 833, 836, 844, 867, 930, 957, 967, 977, 985, 1016, 1034, 1091, 1110, 1147, 1194, 1204, 1217, 1228, 1232, 1313, 1321, 1349, 1363, 1377, 1412, 1446, 1464, 1476, 1561, 1626, 1631, 1658, 1676, 1832, 1867, 3078, 3101, 3131, 3165, 3178, 3179, 3183, 3194, 3574, 3679
Zero-point energy: 526.2 kJ/mol
Entropy at 298.15 K (vibrations below 60 cm^-1 counted as 60): 535.8 J/(mol K)
Rotational constants (GHz): 0.530, 0.456, 0.282